Calculated tautomers (gas phase, 298.15 K, machine-learned potential, ±0.4 kcal/mol)

tautomer A,tautomer B,ΔH (A to B) (kcal/mol),ΔG (A to B) (kcal/mol)
CN(C)C1=CCC(=N)S1,CN(C)c1ccc(N)s1,-4.1,-4.3